Bond dissociation enthalpy by substituent, computed (gas phase, 298.15 K, machine-learned potential, ±1.8 kJ/mol):

substituent: molecule; product; bond dissociation enthalpy (kJ/mol)
ethynyl: C#CCBCF; C#C[CH2] + [BH]CF; 393
trifluoromethoxy: FCBCOC(F)(F)F; [BH]CF + [CH2]OC(F)(F)F; 433
H: CBCF; [CH3] + [BH]CF; 445
4-(trifluoromethyl)phenyl: FCBCc1ccc(C(F)(F)F)cc1; [BH]CF + [CH2]c1ccc(C(F)(F)F)cc1; 390
benzyl: FCBCCc1ccccc1; [BH]CF + [CH2]Cc1ccccc1; 436

cyclobutyl: C1CC(C2CCO2)C1; [CH]1COC1C1CCC1 + [H]; 426
benzyl: c1ccc(CC2CCO2)cc1; [CH]1COC1Cc1ccccc1 + [H]; 427
isopropenyl: C=C(C)C1CCO1; C=C(C)C1[CH]CO1 + [H]; 427
bromo: BrC1CCO1; BrC1[CH]CO1 + [H]; 422
chloromethyl: ClCC1CCO1; ClCC1[CH]CO1 + [H]; 428